**Computed isomers (gas phase, 298.15 K)**

C7H11NO2 (±0.8 kJ/mol):

{"isomer": "CC/N=C/C=C\\CC(=O)O", "enthalpy_above_the_lowest_of_these_kj_per_mol": 0.0}
{"isomer": "CC/N=C/C=C/CC(=O)O", "enthalpy_above_the_lowest_of_these_kj_per_mol": 3.3}
{"isomer": "CC/N=C\\C=C\\CC(=O)O", "enthalpy_above_the_lowest_of_these_kj_per_mol": 20.3}
{"isomer": "CC/N=C\\C=C/CC(=O)O", "enthalpy_above_the_lowest_of_these_kj_per_mol": 26.9}

C8H14NP (±0.8 kJ/mol):

{"isomer": "C#CC/C(CP(C)C)=N/C", "enthalpy_above_the_lowest_of_these_kj_per_mol": 0.0}
{"isomer": "C#CC/C(CP(C)C)=N\\C", "enthalpy_above_the_lowest_of_these_kj_per_mol": 1.8}

C8H7F4N (±2 kJ/mol):

{"isomer": "NC(F)(F)c1ccc(C(F)F)cc1", "enthalpy_above_the_lowest_of_these_kj_per_mol": 0.0}
{"isomer": "FCNc1cccc(C(F)(F)F)c1", "enthalpy_above_the_lowest_of_these_kj_per_mol": 10.9}
{"isomer": "Fc1cccc(NCC(F)(F)F)c1", "enthalpy_above_the_lowest_of_these_kj_per_mol": 24.7}
{"isomer": "F[C@H](Cc1ccncc1)C(F)(F)F", "enthalpy_above_the_lowest_of_these_kj_per_mol": 30.8}

C18H18N4O2 (±1.4 kJ/mol):

{"isomer": "C=Cc1cc(/C=C/c2ncnc3c2CCOC3)nc(NC(C)=O)c1", "enthalpy_above_the_lowest_of_these_kj_per_mol": 0.0}
{"isomer": "C=Cc1cc(/C=C\\c2ncnc3c2CCOC3)nc(NC(C)=O)c1", "enthalpy_above_the_lowest_of_these_kj_per_mol": 17.0}

C12H15F3N2O (±1.2 kJ/mol):

{"isomer": "C[C@H](c1cncc(C(F)(F)F)n1)[C@@H]1CCCCO1", "enthalpy_above_the_lowest_of_these_kj_per_mol": 0.0}
{"isomer": "C[C@H](c1cncc(C(F)(F)F)n1)[C@H]1CCCCO1", "enthalpy_above_the_lowest_of_these_kj_per_mol": 1.6}

C10H13NO (±0.9 kJ/mol):

{"isomer": "C#C[C@H](C=C)N/C=C\\CC(C)=O", "enthalpy_above_the_lowest_of_these_kj_per_mol": 0.0}
{"isomer": "C#C[C@H](C=C)N/C=C/CC(C)=O", "enthalpy_above_the_lowest_of_these_kj_per_mol": 7.9}